# Tautomers (calculated, isolated molecules, 298.15 K, ±1.5 kJ/mol)

| tautomer A | tautomer B | ΔH (A to B) (kJ/mol) | ΔG (A to B) (kJ/mol) |
| --- | --- | --- | --- |
| Fc1nccc(S)n1 | Fc1nccc(=S)[nH]1 | 14.9 | 16.0 |
| Fc1nccc(S)n1 | Fc1nc(=S)cc[nH]1 | 52.9 | 52.5 |